Calculated electron affinities of radicals (isolated molecules, 298.15 K, ±0.5 kcal/mol)

radical,anion,electron affinity (kcal/mol)
[NH]Cc1cnc(C2CC2)nc1,[NH-]Cc1cnc(C2CC2)nc1,31.4
[NH]Cc1cnc(CN)nc1,[NH-]Cc1cnc(CN)nc1,33.0